## Effects of one substituent (calculated, gas phase, 298.15 K, ±2 kJ/mol)

### Bond dissociation enthalpy

| substituent | molecule | product | bond dissociation enthalpy (kJ/mol) |
| --- | --- | --- | --- |
| methyl | CCSCc1ccc([N+](=O)[O-])cc1 | CCS[CH]c1ccc([N+](=O)[O-])cc1 + [H] | 343 |
| H | CSCc1ccc([N+](=O)[O-])cc1 | CS[CH]c1ccc([N+](=O)[O-])cc1 + [H] | 344 |
| dihydroxyboryl | O=[N+]([O-])c1ccc(CSCB(O)O)cc1 | O=[N+]([O-])c1ccc([CH]SCB(O)O)cc1 + [H] | 348 |
| dimethylamino | CN(C)CSCc1ccc([N+](=O)[O-])cc1 | CN(C)CS[CH]c1ccc([N+](=O)[O-])cc1 + [H] | 350 |
| acetoxy | CC(=O)OCSCc1ccc([N+](=O)[O-])cc1 | CC(=O)OCS[CH]c1ccc([N+](=O)[O-])cc1 + [H] | 352 |
| 2-thienyl | O=[N+]([O-])c1ccc(CSCc2cccs2)cc1 | O=[N+]([O-])c1ccc([CH]SCc2cccs2)cc1 + [H] | 354 |

| substituent | molecule | product | bond dissociation enthalpy (kJ/mol) |
| --- | --- | --- | --- |
| H | C#CCC(OC)OC | C#C[CH]C(OC)OC + [H] | 378 |
| 4-cyanophenyl | C#CCC(OC)(OC)c1ccc(C#N)cc1 | C#C[CH]C(OC)(OC)c1ccc(C#N)cc1 + [H] | 379 |
| methoxycarbonyl | C#CCC(OC)(OC)C(=O)OC | C#C[CH]C(OC)(OC)C(=O)OC + [H] | 379 |
| methyl | C#CCC(C)(OC)OC | C#C[CH]C(C)(OC)OC + [H] | 379 |
| vinyl | C#CCC(C=C)(OC)OC | C#C[CH]C(C=C)(OC)OC + [H] | 381 |
| propargyl | C#CCC(CC#C)(OC)OC | C#C[CH]C(CC#C)(OC)OC + [H] | 381 |
| bromo | C#CCC(Br)(OC)OC | C#C[CH]C(Br)(OC)OC + [H] | 381 |
| difluoromethyl | C#CCC(OC)(OC)C(F)F | C#C[CH]C(OC)(OC)C(F)F + [H] | 382 |

### Proton affinity

| substituent | molecule | product | proton affinity (kJ/mol) |
| --- | --- | --- | --- |
| nitro | O=[N+]([O-])C1CCCCN1 | O=[N+]([O-])C1CCCC[NH2+]1 | 879 |
| cyano | N#CC1CCCCN1 | N#CC1CCCC[NH2+]1 | 890 |
| bromo | BrC1CCCCN1 | BrC1CCCC[NH2+]1 | 900 |
| chloro | ClC1CCCCN1 | ClC1CCCC[NH2+]1 | 904 |
| methylsulfonyl | CS(=O)(=O)C1CCCCN1 | CS(=O)(=O)C1CCCC[NH2+]1 | 919 |
| formyl | O=CC1CCCCN1 | O=CC1CCCC[NH2+]1 | 945 |
| carboxy | O=C(O)C1CCCCN1 | O=C(O)C1CCCC[NH2+]1 | 945 |
| methoxy | COC1CCCCN1 | COC1CCCC[NH2+]1 | 953 |
| H | C1CCNCC1 | C1CC[NH2+]CC1 | 953 |
| carbamoyl | NC(=O)C1CCCCN1 | NC(=O)C1CCCC[NH2+]1 | 956 |
| acetyl | CC(=O)C1CCCCN1 | CC(=O)C1CCCC[NH2+]1 | 959 |
| methoxycarbonyl | COC(=O)C1CCCCN1 | COC(=O)C1CCCC[NH2+]1 | 959 |
| vinyl | C=CC1CCCCN1 | C=CC1CCCC[NH2+]1 | 959 |
| amino | NC1CCCCN1 | NC1CCCC[NH2+]1 | 968 |
| cyclopropyl | C1CCC(C2CC2)NC1 | C1CCC(C2CC2)[NH2+]C1 | 970 |
| hydroxymethyl | OCC1CCCCN1 | OCC1CCCC[NH2+]1 | 971 |
| dimethylamino | CN(C)C1CCCCN1 | CN(C)C1CCCC[NH2+]1 | 972 |
| tert-butyl | CC(C)(C)C1CCCCN1 | CC(C)(C)C1CCCC[NH2+]1 | 975 |
| benzyl | c1ccc(CC2CCCCN2)cc1 | c1ccc(CC2CCCC[NH2+]2)cc1 | 984 |
| aminomethyl | NCC1CCCCN1 | NCC1CCCC[NH2+]1 | 992 |